Reaction enthalpies from bond strengths (computed, gas phase, 298.15 K, bond dissociation enthalpies in kcal/mol, from a machine-learned potential, ±0.5 kcal/mol)

Nc1cocc1O + ClCl -> Cl + Nc1coc(Cl)c1O: ΔH -27.0 kcal/mol
  broken: H-C in Nc1cocc1O 121.2, Cl-Cl in ClCl 57.8
  formed: H-Cl in Cl 103.0, C-Cl in Nc1coc(Cl)c1O 103.0

O=C(O)c1cocc1S + N -> NC(=O)c1cocc1S + O: ΔH -0.9 kcal/mol
  broken: C-O in O=C(O)c1cocc1S 109.8, N-H in N 107.2
  formed: C-N in NC(=O)c1cocc1S 99.3, O-H in O 118.6